## Computed bond strengths (isolated molecules, 298.15 K, ±2 kJ/mol)

### NC(=O)CC(F)OC(F)(F)F

bond	radicals formed	bond dissociation enthalpy (kJ/mol)
C-F	NC(=O)CC(F)O[C](F)F + [F] (fluorine atom)	534.9
C-F	NC(=O)C[CH]OC(F)(F)F + [F] (fluorine atom)	489.5
N-H	[NH]C(=O)CC(F)OC(F)(F)F + [H] (hydrogen atom)	473.6
C-O	NC(=O)C[CH]F + [O]C(F)(F)F	433.6
C-H	NC(=O)C[C](F)OC(F)(F)F + [H] (hydrogen atom)	428.5
C-N	[NH2] (amino radical) + O=[C]CC(F)OC(F)(F)F	421.8
C-O	NC(=O)CC([O])F + F[C](F)F	420.0
C-H	NC(=O)[CH]C(F)OC(F)(F)F + [H] (hydrogen atom)	413.4
C-C	[CH2]C(N)=O + F[CH]OC(F)(F)F	386.3
C-C	N[C]=O + [CH2]C(F)OC(F)(F)F	372.7

### NC(F)COc1ccccc1

bond	radicals formed	bond dissociation enthalpy (kJ/mol)
C-H	NC(F)COc1cc[c]cc1 + [H] (hydrogen atom)	475.8
C-F	N[CH]COc1ccccc1 + [F] (fluorine atom)	474.3
C-H	NC(F)COc1[c]cccc1 + [H] (hydrogen atom)	471.2
C-H	NC(F)COc1c[c]ccc1 + [H] (hydrogen atom)	470.7
N-H	[NH]C(F)COc1ccccc1 + [H] (hydrogen atom)	438.7
C-O	NC(F)C[O] + [c]1ccccc1 (phenyl radical)	424.2
C-H	N[C](F)COc1ccccc1 + [H] (hydrogen atom)	411.4
C-H	NC(F)[CH]Oc1ccccc1 + [H] (hydrogen atom)	406.0
C-N	[NH2] (amino radical) + F[CH]COc1ccccc1	404.1
C-C	N[CH]F + [CH2]Oc1ccccc1	372.0
C-O	[CH2]C(N)F + [O]c1ccccc1 (phenoxy radical)	280.5

### NCC(F)Cc1ccc(F)cc1

bond	radicals formed	bond dissociation enthalpy (kJ/mol)
C-F	NCC(F)Cc1cc[c]cc1 + [F] (fluorine atom)	529.0
C-H	NCC(F)Cc1c[c]c(F)cc1 + [H] (hydrogen atom)	481.9
C-F	NC[CH]Cc1ccc(F)cc1 + [F] (fluorine atom)	481.7
C-H	NCC(F)Cc1[c]cc(F)cc1 + [H] (hydrogen atom)	471.9
C-C	[CH2]C(F)CN + Fc1cc[c]cc1	436.6
N-H	[NH]CC(F)Cc1ccc(F)cc1 + [H] (hydrogen atom)	417.7
C-H	NC[C](F)Cc1ccc(F)cc1 + [H] (hydrogen atom)	412.2
C-H	N[CH]C(F)Cc1ccc(F)cc1 + [H] (hydrogen atom)	383.1
C-H	NCC(F)[CH]c1ccc(F)cc1 + [H] (hydrogen atom)	374.4
C-N	[NH2] (amino radical) + [CH2]C(F)Cc1ccc(F)cc1	365.0
C-C	[CH2]N + F[CH]Cc1ccc(F)cc1	356.9
C-C	NC[CH]F + [CH2]c1ccc(F)cc1	334.7